## Geometry, calculated (isolated molecules, Å, at the energy minimum)

15
C6H6N2O
N 0.11 0.44 1.78
H -0.63 -0.30 -2.85
N -0.80 1.02 1.00
C 0.88 -0.46 1.12
H 2.50 -1.90 1.17
H -2.20 1.65 -1.07
H -2.02 0.80 -3.35
C -1.46 0.91 -1.32
H 0.18 0.68 2.75
H 0.83 -1.05 -1.00
O 2.18 -1.06 2.97
C -1.36 0.44 -2.57
C 0.44 -0.46 -0.19
C 1.94 -1.20 1.79
C -0.61 0.48 -0.22
SMILES: C=Cc1cc(C=O)[nH]n1